Calculated isomers (gas phase, 298.15 K):

C15H29F3N2O (±0.013 eV):

isomer: ΔH relative to the lowest isomer listed (eV)
CC[C@](C)(CN)[C@H]1N[C@H](C(C)(C)C)CC[C@@H]1OC(F)(F)F: 0.155
CC[C@](C)(CN)[C@H]1N[C@@H](C(C)(C)C)CC[C@@H]1OC(F)(F)F: 0.032
CC[C@](C)(CN)[C@@H]1N[C@H](C(C)(C)C)CC[C@H]1OC(F)(F)F: 0.000

C11H11BrClF2N3O (±0.013 eV):

CC(=O)N[C@H]1Cc2nc(C(F)F)nc(Br)c2[C@@H](Cl)C1: 0.000
CC(=O)N[C@H]1Cc2nc(C(F)F)nc(Br)c2[C@H](Cl)C1: 0.000

C8H10O (±0.008 eV):

C=C[C@H](O)/C=C/C#CC: 0.009
C=C[C@H](O)/C=C\C#CC: 0.000

C5H3NO (±0.014 eV):

C#Cc1ccon1: 2.342
C#Cc1ccno1: 2.309
C#Cc1cocn1: 1.301
N#CC=C=CC=O: 1.297
C#Cc1cnco1: 1.282
N#Cc1ccoc1: 0.000

C10H20O3Si (±0.01 eV):

C[C@H](C[C@@H]1CO1)OC(=O)C[Si](C)(C)C: 0.034
C[C@H](C[C@H]1CO1)OC(=O)C[Si](C)(C)C: 0.000

C4H8ClNO2 (±0.016 eV):

COCC/C(Cl)=N/O: 0.472
OC/C(CCCl)=N/O: 0.000

C12H17BN2O5S (±0.013 eV):

COC(=O)[C@H](S[C@@H]1COC[C@H](B(O)O)C1)c1ccnnc1: 0.216
COC(=O)[C@H](S[C@H]1COC[C@H](B(O)O)C1)c1ccnnc1: 0.113
COC(=O)[C@H](S[C@H]1COC[C@@H](B(O)O)C1)c1ccnnc1: 0.077
COC(=O)[C@H](S[C@@H]1COC[C@@H](B(O)O)C1)c1ccnnc1: 0.000

C7H11ClO2 (±0.02 eV):

C=CO[C@H](Cl)/C=C/CCO: 0.169
COC[C@H](C=O)/C=C/CCl: 0.000